Calculated reaction enthalpies from bond strengths (gas phase, 298.15 K, bond dissociation enthalpies in kJ/mol, ±2 kJ/mol)

C=CCOC(=O)OC + ammonia, N -> methylamine, CN + C=CCOC(=O)O
Broken: C-O in C=CCOC(=O)OC 368, N-H in ammonia, N 449
Formed: C-N in methylamine, CN 352, O-H in C=CCOC(=O)O 461
ΔH = 817 - 813 = 4 kJ/mol